**Conformers of CS(=O)(=O)C(=O)c1nnno1, computed (gas phase, atoms numbered as in the SMILES, hydrogens last, ±0.1 kcal/mol)**

conformer  shape                                ΔE (kcal/mol)
1          C1-S2-C5-O6 0°; S2-C5-C7-N8 0°       0.00
2          C1-S2-C5-O6 0°; S2-C5-C7-N8 -179°    0.36
3          C1-S2-C5-O6 123°; S2-C5-C7-N8 26°    1.42
4          C1-S2-C5-O6 109°; S2-C5-C7-N8 -141°  3.61